**Isomers (computed, isolated molecules, 298.15 K)**

C6H12N2O2 (±0.5 kcal/mol):

isomer: relative enthalpy (kcal/mol)
NC(=O)N1CCC(O)CC1: 0.0
CN(C)CC(=O)C(=O)CN: 41.5

C4H10O3S2 (±0.19 kcal/mol):

C[S@@](=O)C[C@@H](O)[C@@H](O)S: 0.0
C[S@@](=O)C[C@H](O)[C@@H](O)S: 0.3
C[S@@](=O)C[C@H](O)[C@H](O)S: 1.0
C[S@@](=O)C[C@@H](O)[C@H](O)S: 1.4

C17H25NO2 (±0.3 kcal/mol):

C#C[C@@H]1CC[C@@H](C#C[C@H]2CCCCO2)CN[C@H]1CCO: 0.0
C#C[C@@H]1CC[C@@H](C#C[C@@H]2CCCCO2)CN[C@@H]1CCO: 0.8
C#C[C@@H]1CC[C@@H](C#C[C@@H]2CCCCO2)CN[C@H]1CCO: 3.5

C5H10ClNOS (±0.19 kcal/mol):

CS[C@@]1(Cl)CC[C@@H]1NO: 0.0
CS[C@@]1(Cl)CC[C@H]1NO: 0.0